## Heats of reaction, computed (isolated molecules, 298.15 K, ±4 kJ/mol)

reaction: reaction enthalpy (kJ/mol) | Gibbs energy of reaction (kJ/mol) | log10 K
- O=C(NCCc1ccccc1)OCS + nitric acid, O[N+](=O)[O-] → O=C(NCCc1cccc([N+](=O)[O-])c1)OCS + water, O: -125 | -119 | 20.8
- O=C(NCCc1ccccc1)OC[N+](=O)[O-] + chlorine, ClCl → O=C(NCCc1ccc(Cl)cc1)OC[N+](=O)[O-] + hydrogen chloride, Cl: -116 | -114 | 20.1
- O=C(NCCl)OCC(F)(F)F + water, O → O=C(O)NCCl + OCC(F)(F)F: 0 | -7 | 1.3